**Computed reaction energies (isolated molecules, 298.15 K, machine-learned potential, ±0.03 eV)**

reaction: reaction enthalpy (eV)
FC(CCl)C(F)(F)F + water (O) ⇌ OCC(F)C(F)(F)F + hydrogen chloride (Cl): 0.146
FC(CCl)C(F)(F)F ⇌ C=C(F)C(F)(F)F + hydrogen chloride (Cl): 0.610
FC(CCl)C(F)(F)F + methane (C) ⇌ CC(F)(F)F + FCCCl: -0.108
FC(CCl)C(F)(F)F + methane (C) ⇌ CC(F)CCl + fluoroform (FC(F)F): 0.028
FC(CCl)C(F)(F)F + chlorine (ClCl) ⇌ FC(C(Cl)Cl)C(F)(F)F + hydrogen chloride (Cl): -0.969
FC(CCl)C(F)(F)F + chlorine (ClCl) ⇌ FC(F)(F)C(F)(Cl)CCl + hydrogen chloride (Cl): -1.116
CSCOCN + chlorine (ClCl) ⇌ CSCOC(N)Cl + hydrogen chloride (Cl): -1.522
CSCOCN + chlorine (ClCl) ⇌ CSC(Cl)OCN + hydrogen chloride (Cl): -1.305
CSCOCN + hydrogen peroxide (OO) ⇌ CS(=O)COCN + water (O): -2.274
C=CN1CCC(C#N)C1 + hydrogen bromide (Br) ⇌ N#CC1CCN(CCBr)C1: -0.491
C=CN1CCC(C#N)C1 + methane (C) ⇌ hydrogen cyanide (C#N) + C=CN1CCC(C)C1: 0.357
C=CN1CCC(C#N)C1 + chlorine (ClCl) ⇌ C=CN1CCC(C#N)C1Cl + hydrogen chloride (Cl): -1.493
C=CN1CCC(C#N)C1 + water (O) ⇌ C=CN1CCC(C(N)=O)C1: -0.822
C=CN1CCC(C#N)C1 + hydrogen bromide (Br) ⇌ CC(Br)N1CCC(C#N)C1: -0.892
C=CN1CCC(C#N)C1 + hydrogen ([H][H]) ⇌ CCN1CCC(C#N)C1: -1.121
C=CN1CCC(C#N)C1 + bromine (BrBr) ⇌ N#CC1CCN(C(Br)CBr)C1: -1.307
C=CN1CCC(C#N)C1 + hydrogen chloride (Cl) ⇌ N#CC1CCN(CCCl)C1: -0.396
O=C(O)C1CN=NN1 + chlorine (ClCl) ⇌ O=C(O)C1NN=NC1Cl + hydrogen chloride (Cl): -1.162
O=C(O)C1CN=NN1 + chlorine (ClCl) ⇌ O=C(O)C1(Cl)CN=NN1 + hydrogen chloride (Cl): -1.213
O=C(O)C1CN=NN1 ⇌ C1CNN=N1 + carbon dioxide (O=C=O): -0.267
O=C(O)C1CN=NN1 + methanol (CO) ⇌ COC(=O)C1CN=NN1 + water (O): -0.235
O=C(O)C1CN=NN1 + methane (C) ⇌ CC1CN=NN1 + formic acid (O=CO): 0.296
O=C(O)C1CN=NN1 + methylamine (CN) ⇌ CNC(=O)C1CN=NN1 + water (O): -0.358
O=[N+]([O-])Cn1cnnn1 + chlorine (ClCl) ⇌ O=[N+]([O-])Cn1nnnc1Cl + hydrogen chloride (Cl): -1.081
O=[N+]([O-])Cn1cnnn1 + chlorine (ClCl) ⇌ O=[N+]([O-])C(Cl)n1cnnn1 + hydrogen chloride (Cl): -0.934
O=[N+]([O-])Cn1cnnn1 + nitric acid (O[N+](=O)[O-]) ⇌ O=[N+]([O-])Cn1nnnc1[N+](=O)[O-] + water (O): -0.729
O=[N+]([O-])Cn1cnnn1 + 3 hydrogen ([H][H]) ⇌ NCn1cnnn1 + 2 water (O): -4.907